Computed torsional energies (isolated molecules, the rest relaxed at each angle, atoms numbered as in the SMILES, hydrogens last, machine-learned potential, ±0.1 kcal/mol)

O=C1C[C@@H](C(F)F)C(=O)O1:

C3-C4-C5-F6 angle (degrees)  relative energy (kcal/mol)
0                            6.9
15                           6.2
30                           4.6
45                           3.2
60                           2.7
75                           3.4
90                           4.8
105                          6.3
120                          6.9
135                          6.1
150                          4.6
165                          3.3
180                          2.7
195                          2.4
210                          2.9
225                          3.5
240                          3.5
255                          2.6
270                          1.3
285                          0.2
300                          0.0
315                          1.1
330                          3.3
345                          5.7

N#Cc1ccc(CC=S)cc1:

C6-C7-C8-S9 angle (degrees)  relative energy (kcal/mol)
0                            0.4
15                           0.7
30                           1.3
45                           1.9
60                           2.0
75                           1.4
90                           0.6
105                          0.1
120                          0.0
135                          0.3
150                          0.8
165                          1.4
180                          1.7
195                          1.4
210                          0.8
225                          0.3
240                          0.0
255                          0.1
270                          0.6
285                          1.4
300                          2.0
315                          1.9
330                          1.3
345                          0.7

C=C(C)c1cnc[nH]1:

C1-C2-C4-C5 angle (degrees)  relative energy (kcal/mol)
0                            1.7
15                           1.7
30                           1.9
45                           2.4
60                           3.2
75                           4.1
90                           4.6
105                          4.4
120                          3.1
135                          1.7
150                          0.7
165                          0.2
180                          0.0
195                          0.2
210                          0.7
225                          1.7
240                          3.1
255                          4.4
270                          4.6
285                          4.1
300                          3.2
315                          2.4
330                          1.9
345                          1.7